Conformers of O=c1cc(CO)[nH]c(=O)[nH]1, computed (isolated molecules, atoms numbered as in the SMILES, hydrogens last, ±0.4 kJ/mol)

{"conformer": "1", "shape": "C3-C4-C5-O6 143°; C4-C5-O6-H14 -72°", "relative_energy_kj_per_mol": 0.0}
{"conformer": "2", "shape": "C3-C4-C5-O6 149°; C4-C5-O6-H14 169°", "relative_energy_kj_per_mol": 2.1}
{"conformer": "3", "shape": "C3-C4-C5-O6 7°; C4-C5-O6-H14 67°", "relative_energy_kj_per_mol": 7.7}
{"conformer": "4", "shape": "C3-C4-C5-O6 0°; C4-C5-O6-H14 -179°", "relative_energy_kj_per_mol": 10.6}